Calculated positions (Å) and forces (eV/Å, ±0.009), distorted molecules. Atoms in the order of the SMILES, hydrogens last

COCCOCSC

Energy above the relaxed shape: 0.827 eV

atom  x (Å)   y (Å)   z (Å)   Fx (eV/Å)  Fy (eV/Å)  Fz (eV/Å)
C1    -2.627  0.583   -1.289  -6.562     2.993      -2.144
O2    -1.579  0.080   -0.862  9.121      -4.724     4.590
C3    -1.578  -0.426  0.526   -1.015     0.764      -1.098
C4    -0.246  -0.919  1.019   0.097      0.296      -0.711
O5    0.592   0.204   1.220   -0.048     -0.025     0.003
C6    1.944   -0.117  1.386   0.063      -0.013     0.002
S7    2.748   -0.771  -0.096  -0.005     -0.008     0.001
C8    2.377   0.601   -1.204  0.001      -0.008     -0.008
H9    -2.916  1.456   -0.695  -0.569     0.407      -0.106
H10   -2.447  0.892   -2.315  -0.372     0.209      -0.235
H11   -3.450  -0.139  -1.271  -0.678     0.091      -0.213
H12   -2.313  -1.239  0.585   0.040      0.057      -0.054
H13   -1.925  0.397   1.162   0.002      -0.048     -0.009
H14   0.192   -1.591  0.278   0.061      -0.034     0.025
H15   -0.374  -1.463  1.961   -0.126     0.021      -0.049
H16   2.093   -0.875  2.162   -0.002     0.006      0.004
H17   2.435   0.807   1.683   -0.005     -0.004     -0.001
H18   2.780   0.341   -2.180  -0.002     0.004      0.013
H19   2.849   1.515   -0.852  -0.002     0.007      -0.002
H20   1.301   0.736   -1.277  0.000      0.009      -0.007

CN(CO)C(=O)CS

Energy above the relaxed shape: 6.465 eV

atom  x (Å)   y (Å)   z (Å)   Fx (eV/Å)  Fy (eV/Å)  Fz (eV/Å)
C1    1.551   0.394   1.253   1.740      -5.289     0.187
N2    0.521   0.474   0.237   -0.146     7.552      11.105
C3    -0.575  1.206   0.658   -3.343     -6.119     -1.799
O4    -1.299  -0.138  1.790   3.940      6.172      3.039
C5    0.615   -0.108  -0.761  6.681      -12.844    -12.923
O6    1.744   -0.986  -0.961  -4.790     3.782      0.368
C7    -0.382  -0.249  -1.831  -2.041     -0.773     -2.139
S8    -2.009  -1.384  -1.190  1.356      1.779      -0.765
H9    2.598   -0.221  0.815   -3.566     2.150      1.317
H10   1.659   1.348   1.558   1.183      3.124      1.078
H11   1.029   -0.157  2.117   1.163      0.468      -1.266
H12   -0.402  1.959   1.283   0.510      2.834      2.416
H13   -1.286  1.290   -0.197  0.273      0.412      1.403
H14   -1.707  -0.573  1.153   -3.099     -3.298     -4.793
H15   -0.966  0.657   -1.915  0.222      0.394      -0.980
H16   -0.039  -0.766  -2.897  -0.715     1.621      3.334
H17   -0.972  -2.146  -1.218  0.632      -1.964     0.418

C=CC[C@H](C=C)OC/C=C/Cl

Energy above the relaxed shape: 10.695 eV

atom  x (Å)   y (Å)   z (Å)   Fx (eV/Å)  Fy (eV/Å)  Fz (eV/Å)
C1    1.052   -3.403  -1.304  -4.263     9.962      -5.751
C2    1.196   -2.000  -0.897  -2.813     -6.216     -1.147
C3    0.205   -0.924  -1.621  11.226     1.165      2.529
C4    -0.444  -0.113  -0.614  -9.590     -1.298     -9.991
C5    -1.424  0.877   -1.436  7.626      8.109      9.207
C6    -1.181  2.316   -1.055  -3.665     -8.335     -4.436
O7    0.062   0.255   0.406   5.719      4.561      10.170
C8    -0.774  0.479   1.634   2.014      -5.139     -1.298
C9    0.118   1.149   2.569   -14.570    -4.301     5.828
C10   1.257   1.444   2.613   12.887     5.199      -0.075
Cl11  2.130   2.459   3.918   -1.175     -1.523     -1.218
H12   0.365   -3.445  -2.438  2.119      -0.375     3.522
H13   1.348   -4.250  -0.955  2.320      -4.822     2.388
H14   1.638   -2.043  0.118   -0.245     1.535      -0.669
H15   0.146   -1.050  -2.646  -1.761     -0.715     -1.683
H16   1.213   -0.215  -1.785  -1.622     -0.604     -0.161
H17   -1.100  -0.858  -0.439  -3.816     -2.742     1.726
H18   -1.824  0.353   -2.100  -4.293     -3.212     -6.007
H19   -1.663  2.901   -1.750  -0.630     2.348      -0.599
H20   -0.464  2.411   -0.369  2.397      1.122      2.475
H21   -1.637  0.999   1.426   -1.748     1.381      -0.730
H22   -1.201  -0.702  1.997   1.502      3.363      -0.790
H23   -0.585  1.076   3.803   2.075      0.743      -3.567
H24   1.860   1.468   1.712   0.305      -0.207     0.275